**Geometry and vibrations, computed (isolated molecules, Å, at the energy minimum)**

**C1CC([C@@H]2CC[C@H]2C2CC2)C1, C11H18**

Vibrational wavenumbers, cm⁻¹: 55, 72, 74, 122, 160, 164, 232, 308, 326, 375, 422, 497, 580, 658, 756, 774, 787, 809, 829, 868, 903, 912, 923, 936, 944, 955, 957, 991, 1001, 1010, 1046, 1061, 1074, 1076, 1123, 1131, 1135, 1161, 1199, 1205, 1215, 1221, 1223, 1243, 1253, 1256, 1258, 1262, 1267, 1276, 1283, 1290, 1317, 1335, 1418, 1447, 1473, 1481, 1486, 1489, 1507, 1516, 1519, 3010, 3018, 3030, 3049, 3053, 3053, 3056, 3065, 3108, 3110, 3112, 3122, 3128, 3140, 3142, 3147, 3226, 3239
Zero-point energy: 166.5 kcal/mol
Entropy at 298.15 K (vibrations below 60 cm^-1 counted as 60): 433.8 J/(mol K)
Rotational constants (GHz): 1.652, 0.756, 0.547

29
C1CC([C@@H]2CC[C@H]2C2CC2)C1 C11H18
H -0.77 2.65 1.51
H -0.94 -1.57 -1.97
C 0.83 -1.02 0.07
C -1.61 2.91 -0.49
C -1.08 -2.27 -1.15
H 1.73 -1.63 1.96
C -0.43 2.81 0.49
H -2.55 3.31 -0.12
H 2.96 -1.51 0.69
H -2.11 -2.57 -0.99
C 0.46 0.35 0.71
C 2.02 -1.10 1.06
H -0.23 0.18 1.54
C 0.00 -3.27 -0.89
H 2.07 0.83 2.24
H -2.15 0.84 0.01
H 0.87 -3.26 -1.53
H 0.63 1.62 -1.00
H 2.55 0.96 0.54
H -0.29 -4.26 -0.55
H 1.21 -0.84 -0.94
C -0.19 -2.11 0.05
C 1.91 0.43 1.24
H -0.63 -2.34 1.01
H -1.67 0.98 -1.70
H 0.32 3.60 0.48
H -1.33 3.44 -1.40
C -1.51 1.38 -0.70
C -0.06 1.45 -0.17

**CS[C@@H]1CN(S)CCO1, C5H11NOS2**

Vibrational wavenumbers, cm⁻¹: 62, 105, 144, 150, 179, 223, 284, 336, 356, 374, 384, 406, 501, 566, 725, 746, 835, 886, 928, 965, 979, 982, 1011, 1023, 1092, 1100, 1136, 1143, 1199, 1237, 1254, 1306, 1316, 1351, 1363, 1380, 1398, 1416, 1474, 1484, 1494, 1495, 1499, 2548, 2965, 2966, 2998, 3012, 3050, 3107, 3119, 3120, 3142, 3158
Zero-point energy: 102.2 kcal/mol
Entropy at 298.15 K (vibrations below 60 cm^-1 counted as 60): 414.5 J/(mol K)
Rotational constants (GHz): 2.523, 0.642, 0.535

20
CS[C@@H]1CN(S)CCO1 C5H11NOS2
H 1.80 2.06 1.35
C -0.28 -0.50 -0.50
H 0.53 1.13 2.18
C 1.04 1.29 1.22
N 1.70 0.06 0.78
H 0.19 -1.28 1.44
H -3.19 -1.68 -2.44
C 0.72 -1.00 0.52
H 1.25 -1.87 0.14
H -2.81 -0.05 -1.84
H 0.23 -0.29 -1.45
H -0.52 2.58 0.49
S -1.51 -1.77 -0.78
H -1.72 -0.86 -3.00
O -0.92 0.68 -0.05
H 2.31 -0.70 2.92
C -2.39 -1.00 -2.15
S 2.98 -0.43 1.77
H 0.56 1.93 -0.77
C 0.04 1.70 0.17

**COc1cccc(OCN(C)C)c1, C10H15NO2**

Vibrational wavenumbers, cm⁻¹: 37, 48, 90, 100, 157, 176, 216, 232, 247, 252, 268, 283, 380, 413, 442, 455, 466, 507, 587, 628, 630, 699, 764, 773, 850, 863, 870, 957, 978, 989, 1013, 1062, 1077, 1093, 1106, 1116, 1124, 1175, 1183, 1190, 1207, 1234, 1236, 1292, 1326, 1354, 1369, 1372, 1417, 1445, 1471, 1475, 1489, 1493, 1502, 1506, 1514, 1519, 1522, 1528, 1534, 1640, 1658, 2997, 2999, 3022, 3026, 3083, 3084, 3084, 3090, 3123, 3125, 3157, 3189, 3213, 3227, 3230
Zero-point energy: 150.5 kcal/mol
Entropy at 298.15 K (vibrations below 60 cm^-1 counted as 60): 474.7 J/(mol K)
Rotational constants (GHz): 1.842, 0.356, 0.319

28
COc1cccc(OCN(C)C)c1 C10H15NO2
H 3.94 1.58 -2.50
O 0.97 0.81 -0.12
N 1.88 1.47 -2.17
H 0.95 0.90 2.41
C -3.57 -2.93 1.11
C -1.76 -1.42 0.93
C 1.70 2.90 -1.95
C -0.89 -0.73 0.08
H 1.04 -0.37 -1.81
H -2.33 -1.82 2.98
C -1.66 -1.29 2.31
H -4.19 -2.25 1.71
C 0.08 0.10 0.62
C 3.24 1.05 -1.86
H -3.04 -3.62 1.77
H -0.10 1.01 -1.87
H 3.34 -0.02 -2.06
H -4.21 -3.48 0.43
H 0.68 3.18 -2.22
H 2.39 3.45 -2.59
H 3.51 1.23 -0.81
C -0.68 -0.45 2.83
H -1.01 -0.87 -0.98
C 0.89 0.68 -1.55
H 1.88 3.19 -0.91
H -0.60 -0.34 3.91
C 0.19 0.25 2.01
O -2.67 -2.20 0.30